# Computed electron affinities of radicals (isolated molecules, 298.15 K, ±2 kJ/mol)

radical                               anion                                  electron affinity (kJ/mol)
[NH]c1ccc(CC(=NO)c2ccc(Cl)cc2)cc1     [NH-]c1ccc(CC(=NO)c2ccc(Cl)cc2)cc1     177
Nc1ccc(CC(=N[O])c2ccc(Cl)cc2)cc1      Nc1ccc(CC(=N[O-])c2ccc(Cl)cc2)cc1      215
[O]CC1CCC(c2ccc([N+](=O)[O-])cc2)CC1  O=[N+]([O-])c1ccc(C2CCC(C[O-])CC2)cc1  231
CP(C)C([O])CO                         CP(C)C([O-])CO                         232
CP(C)C(O)C[O]                         CP(C)C(O)C[O-]                         258
C=CC1=Cc2cccc(F)c2[N]1                C=Cc1cc2cccc(F)c2[n-]1                 264
C=C(C)[N]C(N)=S                       C=C(C)[N-]C(N)=S                       245
C=C(C)NC([NH])=S                      C=C(C)NC([NH-])=S                      286
C=CCC([O])(C[Si](C)(C)C)OC            C=CCC([O-])(C[Si](C)(C)C)OC            266
C[C](C#N)C1CC1                        C[C-](C#N)C1CC1                        116
CSCOC(=O)c1cccc(C[O])c1               CSCOC(=O)c1cccc(C[O-])c1               233